## Electron affinities of radicals (computed, isolated molecules, 298.15 K, from a machine-learned potential, ±2 kJ/mol)

| radical | anion | electron affinity (kJ/mol) |
| --- | --- | --- |
| [O]C(=O)c1ccc2ccc(S)nc2c1 | O=C([O-])c1ccc2ccc(S)nc2c1 | 368 |
| O=C(O)c1ccc2ccc([S])nc2c1 | O=C(O)c1ccc2ccc([S-])nc2c1 | 295 |
| [O]C(=O)c1ccc2ccc([N+](=O)[O-])cc2n1 | O=C([O-])c1ccc2ccc([N+](=O)[O-])cc2n1 | 386 |
| [O]C(=O)c1ccc2cccnc2c1 | O=C([O-])c1ccc2cccnc2c1 | 361 |
| [O]C(=O)c1ccc2ccc(C=O)cc2n1 | O=Cc1ccc2ccc(C(=O)[O-])nc2c1 | 375 |
| [O]c1ccc2ccc(C=O)cc2n1 | O=Cc1ccc2ccc([O-])nc2c1 | 321 |
| O=Cc1ccc2ccc([S])nc2c1 | O=Cc1ccc2ccc([S-])nc2c1 | 302 |